Computed vibrations (gas phase, harmonic)

NC(=O)c1nc2ccc(C(=O)Nc3ccoc3)cc2[nH]1, C13H10N4O3

Harmonic vibrations (cm^-1): 23, 42, 56, 78, 84, 96, 130, 160, 197, 223, 261, 299, 312, 353, 354, 372, 374, 434, 469, 496, 544, 565, 595, 603, 609, 624, 645, 657, 669, 681, 728, 745, 759, 785, 790, 800, 837, 844, 851, 881, 890, 910, 961, 968, 1006, 1009, 1056, 1089, 1105, 1111, 1152, 1173, 1217, 1242, 1248, 1269, 1293, 1315, 1320, 1368, 1384, 1415, 1474, 1488, 1524, 1540, 1568, 1590, 1619, 1624, 1656, 1675, 1732, 1766, 3182, 3212, 3213, 3254, 3292, 3335, 3595, 3649, 3661, 3742
Zero-point energy: 585.7 kJ/mol
Entropy at 298.15 K (vibrations below 60 cm^-1 counted as 60): 543.2 J/(mol K)
Rotational constants (GHz): 1.599, 0.114, 0.108

NC(=O)c1ncc(/N=N/[C@@H]2C[C@@H]2C(=O)c2ccccc2)[nH]1, C14H13N5O2

Harmonic vibrations (cm^-1): 10, 23, 32, 47, 57, 87, 107, 139, 147, 180, 185, 208, 270, 275, 305, 318, 372, 391, 409, 423, 426, 473, 496, 525, 582, 591, 623, 640, 661, 669, 680, 700, 703, 718, 743, 774, 797, 815, 842, 865, 868, 904, 929, 954, 981, 993, 999, 1015, 1017, 1028, 1047, 1052, 1074, 1090, 1102, 1104, 1127, 1148, 1175, 1179, 1193, 1202, 1227, 1253, 1304, 1332, 1349, 1350, 1376, 1411, 1438, 1482, 1484, 1486, 1522, 1529, 1533, 1588, 1621, 1630, 1648, 1739, 1764, 3156, 3163, 3181, 3184, 3192, 3200, 3208, 3213, 3257, 3269, 3598, 3629, 3745
Zero-point energy: 685.1 kJ/mol
Entropy at 298.15 K (vibrations below 60 cm^-1 counted as 60): 579.3 J/(mol K)
Rotational constants (GHz): 0.407, 0.196, 0.166

NC(=O)c1ncc(/N=N/[C@@H]2C[C@H]2C(=O)c2ccccc2)[nH]1, C14H13N5O2

Harmonic vibrations (cm^-1): 13, 21, 31, 48, 61, 78, 119, 132, 157, 175, 187, 202, 278, 286, 290, 324, 343, 392, 409, 415, 437, 462, 496, 515, 575, 590, 624, 654, 661, 669, 680, 695, 699, 713, 769, 780, 797, 812, 863, 869, 874, 908, 949, 954, 978, 994, 998, 1014, 1017, 1039, 1047, 1055, 1080, 1103, 1103, 1103, 1115, 1146, 1175, 1177, 1196, 1210, 1233, 1253, 1302, 1328, 1342, 1350, 1359, 1428, 1438, 1474, 1483, 1484, 1517, 1530, 1532, 1587, 1621, 1629, 1648, 1725, 1762, 3157, 3177, 3184, 3193, 3200, 3208, 3213, 3220, 3262, 3269, 3597, 3646, 3744
Zero-point energy: 685.8 kJ/mol
Entropy at 298.15 K (vibrations below 60 cm^-1 counted as 60): 582.2 J/(mol K)
Rotational constants (GHz): 0.621, 0.112, 0.103

NC(=O)c1ncc(Sc2ccc[nH]2)nc1[N+](=O)[O-], C9H7N5O3S

Harmonic vibrations (cm^-1): 20, 27, 39, 50, 81, 100, 132, 148, 157, 244, 256, 284, 288, 294, 353, 356, 376, 479, 495, 498, 521, 546, 611, 624, 641, 653, 675, 680, 733, 742, 773, 811, 828, 833, 890, 893, 931, 939, 950, 1050, 1089, 1100, 1106, 1140, 1171, 1231, 1233, 1240, 1279, 1336, 1399, 1426, 1428, 1460, 1472, 1482, 1559, 1576, 1601, 1613, 1624, 1776, 3186, 3255, 3266, 3279, 3604, 3678, 3748
Zero-point energy: 444.7 kJ/mol
Entropy at 298.15 K (vibrations below 60 cm^-1 counted as 60): 538.8 J/(mol K)
Rotational constants (GHz): 0.749, 0.248, 0.200

NC(=O)c1ncc2c(n1)CC[C@@H](OC(F)(F)F)N2, C9H9F3N4O2

Harmonic vibrations (cm^-1): 26, 34, 36, 69, 110, 116, 164, 185, 212, 250, 297, 329, 347, 366, 382, 437, 446, 474, 513, 528, 543, 551, 578, 603, 617, 637, 651, 680, 717, 723, 755, 781, 833, 852, 900, 934, 940, 967, 988, 1036, 1062, 1098, 1143, 1176, 1201, 1214, 1226, 1252, 1261, 1272, 1306, 1327, 1335, 1366, 1387, 1393, 1412, 1458, 1477, 1487, 1492, 1532, 1599, 1607, 1636, 1782, 3059, 3070, 3118, 3122, 3132, 3156, 3608, 3612, 3754
Zero-point energy: 512.8 kJ/mol
Entropy at 298.15 K (vibrations below 60 cm^-1 counted as 60): 520.7 J/(mol K)
Rotational constants (GHz): 1.055, 0.194, 0.185

NC(=O)c1ncc2ccccc2n1, C9H7N3O

Harmonic vibrations (cm^-1): 42, 82, 170, 173, 246, 278, 341, 360, 402, 466, 508, 522, 530, 562, 615, 640, 677, 704, 760, 791, 796, 837, 888, 896, 960, 968, 990, 1011, 1031, 1100, 1134, 1158, 1201, 1245, 1280, 1325, 1345, 1394, 1415, 1439, 1498, 1528, 1595, 1611, 1630, 1668, 1786, 3153, 3181, 3193, 3207, 3217, 3604, 3751
Zero-point energy: 394.2 kJ/mol
Entropy at 298.15 K (vibrations below 60 cm^-1 counted as 60): 412.3 J/(mol K)
Rotational constants (GHz): 2.288, 0.514, 0.420